Calculated conformers (gas phase, atoms numbered as in the SMILES, hydrogens last, machine-learned potential, ±0.1 kcal/mol):

NC(=O)C1=C[C@H]1[C@@H]1CO1:

conformer	shape	relative energy (kcal/mol)
1	H10-N1-C2-O3 -6°; N1-C2-C4-C5 -160°; C5-C6-C7-C8 -158°; hydrogen bond N1-H···O9 2.26 Å	0.00
2	H10-N1-C2-O3 10°; N1-C2-C4-C5 3°; C5-C6-C7-C8 113°	1.53

O=C(O)Cc1ccc(C(=O)O)o1:

conformer	shape	relative energy (kcal/mol)
1	O1-C2-O3-H13 0°; O1-C2-C4-C5 -7°; C2-C4-C5-C6 5°; C7-C8-C9-O10 -179°; C8-C9-O11-H18 180°	0.00
2	O1-C2-O3-H13 1°; O1-C2-C4-C5 7°; C2-C4-C5-C6 -1°; C7-C8-C9-O10 0°; C8-C9-O11-H18 -180°	0.14
3	O1-C2-O3-H13 0°; O1-C2-C4-C5 11°; C2-C4-C5-C6 -102°; C7-C8-C9-O10 -177°; C8-C9-O11-H18 -180°	0.30
4	O1-C2-O3-H13 -1°; O1-C2-C4-C5 142°; C2-C4-C5-C6 117°; C7-C8-C9-O10 0°; C8-C9-O11-H18 180°	0.66
5	O1-C2-O3-H13 2°; O1-C2-C4-C5 -108°; C2-C4-C5-C6 -75°; C7-C8-C9-O10 -177°; C8-C9-O11-H18 -180°	1.44